Conformers (calculated, isolated molecules, atoms numbered as in the SMILES, hydrogens last, ±0.4 kJ/mol)

NC(=O)c1ccc(Cc2ccccc2)cn1:

conformer: shape | energy above the lowest (kJ/mol)
1: H17-N1-C2-O3 179°; N1-C2-C4-C5 -179°; C6-C7-C8-C9 -47°; C7-C8-C9-C10 116° | 0.00
2: H17-N1-C2-O3 179°; N1-C2-C4-C5 -180°; C6-C7-C8-C9 -58°; C7-C8-C9-C10 121° | 0.04
3: H17-N1-C2-O3 179°; N1-C2-C4-C5 -179°; C6-C7-C8-C9 -120°; C7-C8-C9-C10 -115° | 1.38

NC(=O)c1ccc(N)nc1:

1: H11-N1-C2-O3 -159°; N1-C2-C4-C5 -167°; C6-C7-N8-H15 166° | 0.00
2: H11-N1-C2-O3 -157°; N1-C2-C4-C5 18°; C6-C7-N8-H15 165° | 3.43

NC(=O)c1ccc(O)nc1:

1: H11-N1-C2-O3 -159°; N1-C2-C4-C5 -164°; C6-C7-O8-H15 -180° | 0.00
2: H11-N1-C2-O3 9°; N1-C2-C4-C5 166°; C6-C7-O8-H15 0° | 20.02
3: H11-N1-C2-O3 -158°; N1-C2-C4-C5 18°; C6-C7-O8-H15 0° | 24.84

NCc1ccc(Br)nc1:

1: H10-N1-C2-C3 -67°; N1-C2-C3-C4 -47° | 0.00
2: H10-N1-C2-C3 -174°; N1-C2-C3-C4 -142° | 3.05
3: H10-N1-C2-C3 58°; N1-C2-C3-C4 82° | 3.09